**Calculated tautomers (isolated molecules, 298.15 K, from a machine-learned potential, ±1.7 kJ/mol)**

tautomer A,tautomer B,ΔH (A to B) (kJ/mol),ΔG (A to B) (kJ/mol)
COP(=O)(CC=O)OC,COP(=O)(C=CO)OC,-5.6,-0.4